## Heats of reaction, calculated (gas phase, 298.15 K, ±3 kJ/mol)

{"reaction": "CSCNS(=O)(=O)CCN + C -> CCS(=O)(=O)NCSC + CN", "reaction_enthalpy_kj_per_mol": 19, "delta_g_kj_per_mol": 10}
{"reaction": "CSCNS(=O)(=O)CCO -> CSCNS(=O)(=O)CC=O + [H][H]", "reaction_enthalpy_kj_per_mol": 87, "delta_g_kj_per_mol": 48}
{"reaction": "CSCNS(=O)(=O)CCc1ccccc1 + ClCl -> CSCNS(=O)(=O)CCc1ccc(Cl)cc1 + Cl", "reaction_enthalpy_kj_per_mol": -121, "delta_g_kj_per_mol": -116}